## Vibrations, calculated (isolated molecules, harmonic)

### CC(=O)O[C@@H]1CC[C@@H](O)C1=O, C7H10O4

Frequencies (harmonic, cm-1): 44, 70, 93, 117, 137, 223, 232, 286, 340, 354, 368, 476, 503, 535, 567, 613, 686, 736, 784, 871, 911, 935, 970, 994, 1031, 1074, 1078, 1117, 1151, 1189, 1198, 1204, 1275, 1280, 1317, 1322, 1335, 1374, 1395, 1416, 1421, 1480, 1487, 1500, 1512, 1794, 1816, 3004, 3059, 3069, 3076, 3083, 3132, 3140, 3144, 3186, 3773
Zero-point energy: 106.2 kcal/mol
Entropy at 298.15 K (vibrations below 60 cm^-1 counted as 60): 431.2 J/(mol K)
Rotational constants (GHz): 2.181, 0.787, 0.699

### CC(=O)O[C@@H]1CC[C@@H](OC(C)=O)C1=O, C9H12O5

Frequencies (harmonic, cm-1): 45, 53, 59, 64, 82, 98, 124, 158, 201, 230, 281, 297, 325, 364, 394, 485, 500, 546, 566, 615, 617, 667, 714, 728, 789, 858, 892, 916, 942, 966, 999, 1033, 1036, 1071, 1073, 1106, 1115, 1146, 1192, 1202, 1210, 1278, 1282, 1315, 1326, 1338, 1342, 1381, 1395, 1412, 1415, 1481, 1482, 1487, 1489, 1496, 1509, 1786, 1792, 1830, 3067, 3068, 3086, 3090, 3098, 3099, 3134, 3144, 3148, 3148, 3182, 3183
Zero-point energy: 130.2 kcal/mol
Entropy at 298.15 K (vibrations below 60 cm^-1 counted as 60): 503.3 J/(mol K)
Rotational constants (GHz): 1.677, 0.416, 0.393

### CC(=O)O[C@@H]1CC[C@@H](P(C)C)C1=O, C9H15O3P

Frequencies (harmonic, cm-1): 32, 49, 61, 82, 112, 128, 145, 192, 199, 218, 226, 240, 271, 294, 301, 355, 411, 494, 527, 558, 612, 668, 688, 707, 731, 765, 816, 832, 871, 883, 897, 929, 946, 971, 986, 1005, 1031, 1073, 1088, 1119, 1141, 1181, 1199, 1227, 1276, 1287, 1316, 1320, 1330, 1339, 1347, 1390, 1414, 1466, 1469, 1476, 1480, 1484, 1487, 1497, 1509, 1792, 1804, 3015, 3022, 3027, 3032, 3065, 3068, 3080, 3110, 3112, 3116, 3126, 3136, 3143, 3146, 3184
Zero-point energy: 144.6 kcal/mol
Entropy at 298.15 K (vibrations below 60 cm^-1 counted as 60): 510.4 J/(mol K)
Rotational constants (GHz): 1.506, 0.406, 0.364

### CC(=O)O[C@@H]1CC[C@H](P(C)C)C1=O, C9H15O3P

Frequencies (harmonic, cm-1): 48, 58, 65, 95, 102, 141, 158, 191, 196, 215, 232, 247, 275, 289, 321, 347, 440, 503, 540, 586, 613, 642, 684, 696, 730, 754, 812, 832, 872, 880, 901, 924, 936, 968, 979, 1019, 1045, 1063, 1072, 1114, 1153, 1191, 1193, 1226, 1267, 1278, 1315, 1323, 1330, 1339, 1343, 1391, 1415, 1460, 1467, 1475, 1480, 1481, 1487, 1496, 1507, 1789, 1799, 3022, 3033, 3041, 3062, 3068, 3069, 3075, 3099, 3111, 3117, 3120, 3133, 3144, 3148, 3183
Zero-point energy: 144.7 kcal/mol
Entropy at 298.15 K (vibrations below 60 cm^-1 counted as 60): 506.1 J/(mol K)
Rotational constants (GHz): 1.191, 0.522, 0.455

### CC(=O)O[C@@H]1CC[C@@H]([Si](C)(C)C)C1=O, C10H18O3Si

Frequencies (harmonic, cm-1): 28, 39, 61, 73, 89, 100, 116, 148, 159, 162, 173, 180, 197, 212, 224, 254, 288, 305, 346, 386, 475, 547, 573, 595, 627, 670, 682, 696, 702, 709, 721, 764, 782, 812, 860, 868, 879, 883, 919, 937, 995, 1001, 1027, 1066, 1069, 1093, 1154, 1184, 1203, 1205, 1272, 1278, 1290, 1293, 1299, 1314, 1325, 1344, 1389, 1412, 1456, 1460, 1461, 1468, 1472, 1478, 1482, 1488, 1500, 1514, 1789, 1810, 3023, 3027, 3030, 3037, 3046, 3054, 3058, 3067, 3105, 3108, 3110, 3112, 3112, 3114, 3122, 3125, 3145, 3182
Zero-point energy: 166.4 kcal/mol
Entropy at 298.15 K (vibrations below 60 cm^-1 counted as 60): 562.2 J/(mol K)
Rotational constants (GHz): 1.145, 0.360, 0.326

### CC(=O)O[C@@H]1CC[C@H]([Si](C)(C)C)C1=O, C10H18O3Si

Frequencies (harmonic, cm-1): 44, 48, 69, 93, 104, 129, 150, 153, 170, 176, 183, 195, 201, 218, 233, 255, 290, 312, 346, 431, 503, 523, 580, 612, 629, 642, 676, 685, 700, 708, 751, 757, 782, 824, 858, 868, 874, 883, 913, 937, 981, 1022, 1038, 1051, 1072, 1103, 1149, 1188, 1192, 1226, 1260, 1281, 1286, 1289, 1296, 1323, 1337, 1344, 1392, 1416, 1453, 1459, 1464, 1467, 1472, 1480, 1481, 1487, 1503, 1516, 1784, 1796, 3023, 3029, 3031, 3039, 3056, 3059, 3067, 3079, 3094, 3101, 3105, 3109, 3114, 3129, 3136, 3139, 3144, 3182
Zero-point energy: 166.9 kcal/mol
Entropy at 298.15 K (vibrations below 60 cm^-1 counted as 60): 548.2 J/(mol K)
Rotational constants (GHz): 0.996, 0.452, 0.413